Calculated geometry of OCc1cccc(NCC2CC2)c1, C11H15NO (gas phase, Å, at the energy minimum)

Rotational constants (GHz): 1.739, 0.338, 0.294

28
OCc1cccc(NCC2CC2)c1 C11H15NO
C -1.3652 2.8432 0.7228
H 3.3491 -2.8722 0.2054
H 0.8410 -3.9457 -1.7391
H -1.8207 2.7447 1.6987
H 2.4185 -4.3464 -0.0486
H -2.1320 4.9158 0.5167
C 1.2582 -2.5571 -0.1499
H -1.6367 4.1383 -1.0526
C -1.3231 1.5841 -0.0902
H 0.5824 3.5401 -0.0745
H -1.0066 -2.5827 -2.6660
C -0.1536 -0.5829 -0.0645
O 2.3497 -3.4687 1.8358
H -0.9315 1.8147 -1.0912
C -0.4686 -2.2413 -1.7925
C -0.8326 -1.0367 -1.2012
C 0.8944 -1.3574 0.4467
C -1.5468 4.1558 0.0234
H 0.2407 0.9993 1.1177
H 1.4229 -1.0244 1.3321
C -0.2092 3.8003 0.6138
H 1.4802 -3.8013 2.0695
H -2.3331 1.1902 -0.2225
C 0.5680 -3.0072 -1.2755
N -0.5112 0.5911 0.5853
H 0.1102 4.3251 1.5007
C 2.3986 -3.3590 0.4207
H -1.6431 -0.4599 -1.6210